Calculated enthalpies of homolysis (isolated molecules, 298.15 K, some bonds left out, ±0.02 eV)

O=C(O)CC(=O)NCBr

bond: radicals formed, enthalpy of homolysis (eV)
- C-O: O=[C]CC(=O)NCBr + [OH], 4.805
- C-C: O=[C]O + [CH2]C(=O)NCBr, 3.866
- C-C: [CH2]C(=O)O + O=[C]NCBr, 3.716
- C-N: O=[C]CC(=O)O + [NH]CBr, 4.327
- C-N: [NH]C(=O)CC(=O)O + [CH2]Br, 4.263
- C-Br: [CH2]NC(=O)CC(=O)O + [Br], 2.827
- O-H: [O]C(=O)CC(=O)NCBr + [H], 4.866
- C-H: O=C(O)[CH]C(=O)NCBr + [H], 4.032
- N-H: O=C(O)CC(=O)[N]CBr + [H], 4.872
- C-H: O=C(O)CC(=O)N[CH]Br + [H], 4.159

CC(=O)NC=C=CCl

- C-C: [CH3] + O=[C]NC=C=CCl, 3.823
- C-N: C[C]=O + [NH]C=C=CCl, 3.544
- C-N: CC([NH])=O + [CH]=C=CCl, 3.610
- C-Cl: [CH]=C=CNC(C)=O + [Cl], 2.847
- C-H: [CH2]C(=O)NC=C=CCl + [H], 4.303
- N-H: CC(=O)[N]C=C=CCl + [H], 4.162
- C-H: CC(=O)N[C]=C=CCl + [H], 3.878
- C-H: CC(=O)NC=C=[C]Cl + [H], 3.865

CP(C)c1nccnc1C(=O)Nc1ccnnn1

- C-P: [CH3] + C[P]c1nccnc1C(=O)Nc1ccnnn1, 3.251
- C-P: C[P]C + O=C(Nc1ccnnn1)c1[c]nccn1, 3.542
- C-C: CP(C)c1[c]nccn1 + O=[C]Nc1ccnnn1, 4.342
- C-N: CP(C)c1nccnc1[C]=O + [NH]c1ccnnn1, 4.227
- C-N: CP(C)c1nccnc1C([NH])=O + [c]1ccnnn1, 5.030
- C-H: [CH2]P(C)c1nccnc1C(=O)Nc1ccnnn1 + [H], 4.254
- C-H: CP(C)c1n[c]cnc1C(=O)Nc1ccnnn1 + [H], 4.651
- C-H: CP(C)c1nc[c]nc1C(=O)Nc1ccnnn1 + [H], 4.716
- N-H: CP(C)c1nccnc1C(=O)[N]c1ccnnn1 + [H], 4.829
- C-H: CP(C)c1nccnc1C(=O)Nc1[c]cnnn1 + [H], 4.884
- C-H: CP(C)c1nccnc1C(=O)Nc1c[c]nnn1 + [H], 4.703

O=C1NC(C2CO2)C1Cl

- C-C: O=C1N[CH]C1Cl + [CH]1CO1, 4.135
- C-Cl: O=C1[CH]C(C2CO2)N1 + [Cl], 3.575
- N-H: O=C1[N]C(C2CO2)C1Cl + [H], 4.721
- C-H: O=C1N[C](C2CO2)C1Cl + [H], 4.150
- C-H: O=C1NC([C]2CO2)C1Cl + [H], 4.477
- C-H: O=C1NC(C2[CH]O2)C1Cl + [H], 4.543
- C-H: O=C1NC(C2CO2)[C]1Cl + [H], 4.170

COc1cocc1C(F)(F)F

- C-O: [CH3] + [O]c1cocc1C(F)(F)F, 2.689
- C-O: C[O] + FC(F)(F)c1[c]coc1, 4.580
- C-C: COc1[c]coc1 + F[C](F)F, 5.099
- C-F: COc1cocc1[C](F)F + [F], 5.275
- C-H: [CH2]Oc1cocc1C(F)(F)F + [H], 4.289
- C-H: COc1[c]occ1C(F)(F)F + [H], 5.266
- C-H: COc1co[c]c1C(F)(F)F + [H], 5.240

CON(c1c(N)cc(CSc2ccoc2)nc1O)C(F)(F)C(F)F

- C-O: [CH3] + Nc1cc(CSc2ccoc2)nc(O)c1N([O])C(F)(F)C(F)F, 2.501
- N-O: C[O] + Nc1cc(CSc2ccoc2)nc(O)c1[N]C(F)(F)C(F)F, 1.642
- C-N: CO[N]C(F)(F)C(F)F + Nc1[c]c(O)nc(CSc2ccoc2)c1, 3.641
- C-N: CON(c1[c]cc(CSc2ccoc2)nc1O)C(F)(F)C(F)F + [NH2], 4.859
- C-C: CON(c1c(N)c[c]nc1O)C(F)(F)C(F)F + [CH2]Sc1ccoc1, 4.102
- C-S: [CH2]c1cc(N)c(N(OC)C(F)(F)C(F)F)c(O)n1 + [S]c1ccoc1, 2.373
- C-S: CON(c1c(N)cc(C[S])nc1O)C(F)(F)C(F)F + [c]1ccoc1, 4.075
- C-O: CON(c1[c]nc(CSc2ccoc2)cc1N)C(F)(F)C(F)F + [OH], 4.909
- C-N: CO[N]c1c(N)cc(CSc2ccoc2)nc1O + F[C](F)C(F)F, 2.870
- C-F: CON([C](F)C(F)F)c1c(N)cc(CSc2ccoc2)nc1O + [F], 5.075
- C-C: CON([C](F)F)c1c(N)cc(CSc2ccoc2)nc1O + F[CH]F, 3.997
- C-F: CON(c1c(N)cc(CSc2ccoc2)nc1O)C(F)(F)[CH]F + [F], 5.134
- C-H: [CH2]ON(c1c(N)cc(CSc2ccoc2)nc1O)C(F)(F)C(F)F + [H], 4.295
- N-H: CON(c1c([NH])cc(CSc2ccoc2)nc1O)C(F)(F)C(F)F + [H], 4.333
- C-H: CON(c1c(N)[c]c(CSc2ccoc2)nc1O)C(F)(F)C(F)F + [H], 4.993
- C-H: CON(c1c(N)cc([CH]Sc2ccoc2)nc1O)C(F)(F)C(F)F + [H], 3.770
- C-H: CON(c1c(N)cc(CSc2[c]coc2)nc1O)C(F)(F)C(F)F + [H], 5.228
- C-H: CON(c1c(N)cc(CSc2c[c]oc2)nc1O)C(F)(F)C(F)F + [H], 5.176
- C-H: CON(c1c(N)cc(CSc2[c]occ2)nc1O)C(F)(F)C(F)F + [H], 5.244
- O-H: CON(c1c(N)cc(CSc2ccoc2)nc1[O])C(F)(F)C(F)F + [H], 4.178
- C-H: CON(c1c(N)cc(CSc2ccoc2)nc1O)C(F)(F)[C](F)F + [H], 4.460

CCCC(C)OO

- C-C: [CH3] + [CH2]CC(C)OO, 3.880
- C-C: [CH2]C + [CH2]C(C)OO, 3.881
- C-O: C[CH]CCC + [O]O, 3.097
- O-O: CCCC(C)[O] + [OH], 1.955
- C-H: [CH2]CCC(C)OO + [H], 4.403
- C-H: C[CH]CC(C)OO + [H], 4.292
- C-H: CC[CH]C(C)OO + [H], 4.316
- C-H: [CH2]C(CCC)OO + [H], 4.454
- O-H: CCCC(C)O[O] + [H], 3.665

CC(=O)NC1CCC2CCCC2C1

- C-C: [CH3] + O=[C]NC1CCC2CCCC2C1, 3.817
- C-N: C[C]=O + [NH]C1CCC2CCCC2C1, 4.199
- C-N: CC([NH])=O + [CH]1CCC2CCCC2C1, 4.180
- C-H: [CH2]C(=O)NC1CCC2CCCC2C1 + [H], 4.265
- N-H: CC(=O)[N]C1CCC2CCCC2C1 + [H], 4.651
- C-H: CC(=O)N[C]1CCC2CCCC2C1 + [H], 4.124
- C-H: CC(=O)NC1[CH]CC2CCCC2C1 + [H], 4.308
- C-H: CC(=O)NC1C[CH]C2CCCC2C1 + [H], 4.286
- C-H: CC(=O)NC1CC[C]2CCCC2C1 + [H], 4.114
- C-H: CC(=O)NC1CCC2[CH]CCC2C1 + [H], 4.241
- C-H: CC(=O)NC1CCC2C[CH]CC2C1 + [H], 4.192
- C-H: CC(=O)NC1CCC2CC[CH]C2C1 + [H], 4.205
- C-H: CC(=O)NC1CCC2CCC[C]2C1 + [H], 4.105
- C-H: CC(=O)NC1[CH]C2CCCC2CC1 + [H], 4.318